Enthalpies of homolysis of CC(C)(C)C1CCC(B(O)O)C1=O, computed (isolated molecules, 298.15 K, machine-learned potential, ±2 kJ/mol)

| bond | radicals formed | enthalpy of homolysis (kJ/mol) |
| --- | --- | --- |
| C-C | [CH3] (methyl radical) + C[C](C)C1CCC(B(O)O)C1=O | 360 |
| C-C | C[C](C)C (tert-butyl radical) + O=C1[CH]CCC1B(O)O | 324 |
| C-B | CC(C)(C)C1CC[CH]C1=O + O[B]O | 415 |
| B-O | CC(C)(C)C1CCC([B]O)C1=O + [OH] (hydroxyl radical) | 629 |
| C-H | [CH2]C(C)(C)C1CCC(B(O)O)C1=O + [H] (hydrogen atom) | 427 |
| C-H | CC(C)(C)[C]1CCC(B(O)O)C1=O + [H] (hydrogen atom) | 367 |
| C-H | CC(C)(C)C1[CH]CC(B(O)O)C1=O + [H] (hydrogen atom) | 410 |
| C-H | CC(C)(C)C1C[CH]C(B(O)O)C1=O + [H] (hydrogen atom) | 412 |
| C-H | CC(C)(C)C1CC[C](B(O)O)C1=O + [H] (hydrogen atom) | 362 |
| O-H | CC(C)(C)C1CCC(B([O])O)C1=O + [H] (hydrogen atom) | 485 |